## Conformers, computed (isolated molecules, atoms numbered as in the SMILES, hydrogens last, from a machine-learned potential, ±0.1 kcal/mol)

### CC(=O)[C@H](C)OC(=O)c1nnc([N+](=O)[O-])nc1C#N

conformer,shape,energy above the lowest (kcal/mol)
1,C1-C2-C4-C5 -62°; C2-C4-O6-C7 -65°; C4-O6-C7-O8 -20°; O6-C7-C9-N10 151°; N11-C12-N13-O14 -127°,0.00
2,C1-C2-C4-C5 -64°; C2-C4-O6-C7 -69°; C4-O6-C7-O8 -10°; O6-C7-C9-N10 30°; N11-C12-N13-O14 -56°,0.25
3,C1-C2-C4-C5 -84°; C2-C4-O6-C7 -67°; C4-O6-C7-O8 -2°; O6-C7-C9-N10 -148°; N11-C12-N13-O14 -57°,0.76
4,C1-C2-C4-C5 148°; C2-C4-O6-C7 -150°; C4-O6-C7-O8 -1°; O6-C7-C9-N10 -24°; N11-C12-N13-O14 -58°,1.20
5,C1-C2-C4-C5 103°; C2-C4-O6-C7 -75°; C4-O6-C7-O8 5°; O6-C7-C9-N10 -135°; N11-C12-N13-O14 -54°,1.37

### CC(=O)[C@H](C)Oc1cccc(CNc2cnno2)c1

conformer,shape,energy above the lowest (kcal/mol)
1,C1-C2-C4-C5 89°; C2-C4-O6-C7 -71°; C4-O6-C7-C8 1°; C10-C11-C12-N13 -54°; C11-C12-N13-C14 178°,0.00
2,C1-C2-C4-C5 89°; C2-C4-O6-C7 -71°; C4-O6-C7-C8 1°; C10-C11-C12-N13 76°; C11-C12-N13-C14 179°,0.15
3,C1-C2-C4-C5 87°; C2-C4-O6-C7 -69°; C4-O6-C7-C8 179°; C10-C11-C12-N13 85°; C11-C12-N13-C14 -76°,0.19
4,C1-C2-C4-C5 89°; C2-C4-O6-C7 -72°; C4-O6-C7-C8 1°; C10-C11-C12-N13 82°; C11-C12-N13-C14 -174°,0.30
5,C1-C2-C4-C5 -73°; C2-C4-O6-C7 -71°; C4-O6-C7-C8 -2°; C10-C11-C12-N13 -40°; C11-C12-N13-C14 -70°,2.39

### CC(=O)[C@H](C)Oc1nc2c([nH]1)[C@H](OC(=O)[C@@H]1CCCCS1)CCN2

conformer,shape,energy above the lowest (kcal/mol)
1,C1-C2-C4-C5 102°; C2-C4-O6-C7 -71°; C4-O6-C7-N8 -7°; C10-C12-O13-C14 65°; C12-O13-C14-O15 10°; C14 on C16 axial; hydrogen bond N11-H···O15 2.23 Å,0.00
2,C1-C2-C4-C5 156°; C2-C4-O6-C7 -133°; C4-O6-C7-N8 8°; C10-C12-O13-C14 69°; C12-O13-C14-O15 5°; C14 on C16 axial; hydrogen bond N11-H···O15 2.25 Å,2.64
3,C1-C2-C4-C5 -95°; C2-C4-O6-C7 -64°; C4-O6-C7-N8 -4°; C10-C12-O13-C14 157°; C12-O13-C14-O15 7°; C14 on C16 axial,4.24
4,C1-C2-C4-C5 -94°; C2-C4-O6-C7 -64°; C4-O6-C7-N8 -3°; C10-C12-O13-C14 161°; C12-O13-C14-O15 5°; C14 on C16 equatorial,5.55
5,C1-C2-C4-C5 -94°; C2-C4-O6-C7 -64°; C4-O6-C7-N8 -9°; C10-C12-O13-C14 164°; C12-O13-C14-O15 -1°; C14 on C16 equatorial,7.51

### CC(=O)[C@H](C)Oc1nc2c([nH]1)[C@@H](OC(=O)[C@H]1CCCCS1)CCN2

conformer,shape,energy above the lowest (kcal/mol)
1,C1-C2-C4-C5 -96°; C2-C4-O6-C7 -65°; C4-O6-C7-N8 -6°; C10-C12-O13-C14 -67°; C12-O13-C14-O15 -5°; C14 on C16 axial; hydrogen bond N11-H···O15 2.26 Å,0.00
2,C1-C2-C4-C5 -94°; C2-C4-O6-C7 -65°; C4-O6-C7-N8 -7°; C10-C12-O13-C14 -71°; C12-O13-C14-O15 -3°; C14 on C16 axial; hydrogen bond N11-H···O15 2.28 Å,0.86
3,C1-C2-C4-C5 -81°; C2-C4-O6-C7 -158°; C4-O6-C7-N8 1°; C10-C12-O13-C14 -70°; C12-O13-C14-O15 1°; C14 on C16 equatorial; hydrogen bond N11-H···O15 2.25 Å,3.93
4,C1-C2-C4-C5 -94°; C2-C4-O6-C7 -64°; C4-O6-C7-N8 -8°; C10-C12-O13-C14 -72°; C12-O13-C14-O15 3°; hydrogen bond N11-H···O15 2.26 Å,4.55
5,C1-C2-C4-C5 144°; C2-C4-O6-C7 -154°; C4-O6-C7-N8 4°; C10-C12-O13-C14 -162°; C12-O13-C14-O15 1°; C14 on C16 equatorial,5.64

### CC(=O)[C@H](C)c1n[nH]nc1Cl

conformer,shape,energy above the lowest (kcal/mol)
1,C1-C2-C4-C5 171°; C2-C4-C6-N7 -125°,0.00
2,C1-C2-C4-C5 173°; C2-C4-C6-N7 62°,0.18
3,C1-C2-C4-C5 -87°; C2-C4-C6-N7 117°,0.83
4,C1-C2-C4-C5 52°; C2-C4-C6-N7 89°,1.15

19
CC(=O)[C@H](C)c1n[nH]nc1Cl conformer 1, 0.00 kcal/mol
C -2.0330 1.0148 0.1884
C -1.0095 0.9168 -0.9135
O -1.3088 1.0352 -2.0782
C 0.4447 0.6917 -0.4904
C 1.3431 0.3996 -1.6854
C 0.5518 -0.3557 0.5683
N 1.1492 -0.1430 1.7417
N 1.0494 -1.3075 2.3611
N 0.4352 -2.2803 1.7090
C 0.1132 -1.6906 0.5649
Cl -0.7409 -2.5016 -0.6623
H -1.6335 1.5430 1.0534
H -2.3016 0.0087 0.5144
H -2.9217 1.5110 -0.1887
H 0.7549 1.6282 -0.0159
H 1.2432 1.1848 -2.4299
H 1.0621 -0.5416 -2.1548
H 2.3810 0.3367 -1.3645
H 1.4211 -1.4501 3.2825

19
CC(=O)[C@H](C)c1n[nH]nc1Cl conformer 2, 0.18 kcal/mol
C 0.9057 1.8479 -0.9982
C -0.5114 1.3800 -0.7860
O -1.4489 2.1416 -0.8037
C -0.7144 -0.1212 -0.5676
C -2.1548 -0.4518 -0.2022
C 0.2567 -0.6449 0.4388
N 0.2853 -0.2158 1.7024
N 1.2581 -0.9218 2.2508
N 1.8854 -1.7850 1.4703
C 1.2594 -1.6178 0.3112
Cl 1.6855 -2.4989 -1.0805
H 1.4675 1.1375 -1.6045
H 0.8984 2.8272 -1.4661
H 1.4039 1.9179 -0.0309
H -0.4563 -0.5923 -1.5220
H -2.4060 -0.0132 0.7610
H -2.8346 -0.0458 -0.9464
H -2.2889 -1.5304 -0.1430
H 1.5094 -0.8132 3.2167

19
CC(=O)[C@H](C)c1n[nH]nc1Cl conformer 3, 0.83 kcal/mol
C -2.0290 -0.2530 -1.7346
C -0.6359 0.0429 -1.2487
O 0.2930 0.2120 -2.0027
C -0.4589 0.1434 0.2684
C -0.7604 1.5809 0.6973
C 0.9108 -0.2843 0.6646
N 1.8093 0.5118 1.2397
N 2.8655 -0.2703 1.3940
N 2.7520 -1.5196 0.9720
C 1.5126 -1.5420 0.5047
Cl 0.8167 -2.9362 -0.1781
H -2.0983 -0.0683 -2.8016
H -2.7677 0.3401 -1.1965
H -2.2461 -1.3034 -1.5330
H -1.1845 -0.5295 0.7338
H -0.0561 2.2656 0.2302
H -1.7715 1.8623 0.4077
H -0.6672 1.6815 1.7759
H 3.7156 0.0661 1.8069

19
CC(=O)[C@H](C)c1n[nH]nc1Cl conformer 4, 1.15 kcal/mol
C 1.7289 0.1119 -1.4082
C 1.6260 -0.0458 0.0866
O 2.5316 0.2549 0.8299
C 0.3229 -0.6260 0.6455
C -0.0436 -1.9438 -0.0344
C -0.7674 0.3881 0.5188
N -1.5433 0.5085 -0.5604
N -2.3338 1.5264 -0.2658
N -2.1591 2.0971 0.9141
C -1.1611 1.3871 1.4256
Cl -0.5234 1.7057 2.9671
H 2.5560 0.7735 -1.6452
H 0.7979 0.4873 -1.8301
H 1.9179 -0.8658 -1.8537
H 0.5101 -0.7836 1.7075
H -0.3036 -1.7867 -1.0787
H 0.7891 -2.6435 0.0213
H -0.9028 -2.3918 0.4609
H -3.0422 1.8465 -0.9008

### CC(=O)[C@H](C)n1ncnn1

conformer,shape,energy above the lowest (kcal/mol)
1,C1-C2-C4-C5 156°; C2-C4-N6-N7 69°,0.00
2,C1-C2-C4-C5 104°; C2-C4-N6-N7 -80°,0.53
3,C1-C2-C4-C5 152°; C2-C4-N6-N7 -106°,0.57

18
CC(=O)[C@H](C)n1ncnn1 conformer 1, 0.00 kcal/mol
C -1.4851 0.2532 -1.5333
C -0.8040 1.2143 -0.6006
O -0.7581 2.4043 -0.7954
C -0.1918 0.6381 0.6859
C 0.9206 1.5023 1.2430
N 0.2540 -0.7286 0.4701
N 1.2834 -1.0416 -0.3007
C 1.2674 -2.3657 -0.2239
N 0.2711 -2.8324 0.5538
N -0.3689 -1.7729 0.9866
H -0.7342 -0.3549 -2.0383
H -2.0556 0.8117 -2.2676
H -2.1325 -0.4268 -0.9794
H -1.0101 0.5425 1.4022
H 1.7572 1.5299 0.5494
H 0.5491 2.5133 1.3783
H 1.2599 1.1074 2.1978
H 1.9778 -2.9940 -0.7280

18
CC(=O)[C@H](C)n1ncnn1 conformer 2, 0.53 kcal/mol
C -0.2335 1.9089 -0.6027
C 1.0140 1.2249 -0.1252
O 2.0906 1.7676 -0.0586
C 0.9351 -0.2589 0.2558
C 1.5627 -1.1025 -0.8429
N -0.4331 -0.6758 0.5240
N -1.0306 -0.4241 1.6800
C -2.2526 -0.8801 1.4427
N -2.3921 -1.3775 0.1983
N -1.2212 -1.2342 -0.3763
H -0.9520 1.9722 0.2154
H -0.7030 1.3278 -1.3968
H 0.0156 2.9041 -0.9547
H 1.4760 -0.3784 1.1916
H 1.5354 -2.1558 -0.5753
H 2.5951 -0.7850 -0.9613
H 1.0354 -0.9730 -1.7849
H -3.0417 -0.8599 2.1710

18
CC(=O)[C@H](C)n1ncnn1 conformer 3, 0.57 kcal/mol
C 0.5090 -0.6921 1.9488
C 1.1809 0.2893 1.0307
O 2.0500 1.0450 1.3917
C 0.7691 0.2784 -0.4503
C 0.9429 1.6304 -1.1130
N -0.5903 -0.2190 -0.6054
N -0.8766 -1.4246 -1.0744
C -2.1983 -1.4351 -0.9629
N -2.6881 -0.2925 -0.4436
N -1.6454 0.4718 -0.2185
H 0.4904 -1.6842 1.4974
H -0.5261 -0.3901 2.1101
H 1.0355 -0.7130 2.8967
H 1.3895 -0.4757 -0.9366
H 0.7196 1.5574 -2.1749
H 1.9679 1.9608 -0.9776
H 0.2781 2.3612 -0.6596
H -2.8081 -2.2680 -1.2585